Reaction enthalpies from bond strengths, computed (isolated molecules, 298.15 K, bond dissociation enthalpies in kcal/mol, ±0.5 kcal/mol)

O=CCC(C=O)CCO + CCl -> CCC(C=O)CCO + O=CCl
Broken: C-C in O=CCC(C=O)CCO 83.7, C-Cl in CCl 83.6
Formed: C-C in CCC(C=O)CCO 88.5, C-Cl in O=CCl 82.9
ΔH = 167.3 - 171.4 = -4.1 kcal/mol